## Calculated geometry (gas phase, Å, at the energy minimum)

### C=C(C)C1=C[C@H](c2ccc(Cl)cc2)C1, C13H13Cl

Rotational constants (GHz): 1.865, 0.230, 0.220

27
C13H13Cl
C -0.2810 3.7046 -0.9743
C -0.9203 2.8627 -0.1501
C -1.7500 3.3299 1.0087
C -0.8297 1.4292 -0.3611
C -1.3401 0.3532 0.2700
C -0.7369 -0.6499 -0.6940
C 0.2347 -1.6530 -0.1444
C 0.2393 -2.9685 -0.6022
C 1.1517 -3.8994 -0.1156
C 2.0715 -3.5024 0.8428
Cl 3.2115 -4.6518 1.4606
C 2.0914 -2.1969 1.3183
C 1.1715 -1.2829 0.8231
C -0.1217 0.6051 -1.4168
H 0.3088 3.3318 -1.8005
H -0.3371 4.7755 -0.8396
H -2.7843 3.0024 0.8960
H -1.7361 4.4144 1.0885
H -1.3782 2.9080 1.9431
H -1.9619 0.2240 1.1458
H -1.4766 -1.1597 -1.3138
H -0.4806 -3.2742 -1.3503
H 1.1513 -4.9188 -0.4720
H 2.8154 -1.9085 2.0659
H 1.1779 -0.2660 1.1949
H 0.9671 0.6365 -1.3799
H -0.4576 0.7548 -2.4431

### C=C(C)[C@H]1C=C(Br)C1, C7H9Br

Rotational constants (GHz): 4.529, 0.556, 0.530

17
C7H9Br
C -0.6797 -0.5165 1.7575
C -0.8594 -0.0448 0.5224
C -2.1478 -0.2113 -0.2266
C 0.2234 0.6667 -0.2288
C 1.5749 0.8523 0.4363
C 2.1945 0.1162 -0.4889
Br 3.9818 -0.3663 -0.7522
C 0.9742 -0.2098 -1.3034
H 0.2593 -0.3905 2.2778
H -1.4696 -1.0460 2.2724
H -1.9797 -0.7271 -1.1741
H -2.8727 -0.7795 0.3519
H -2.5811 0.7613 -0.4660
H -0.1682 1.5845 -0.6748
H 1.8981 1.3880 1.3150
H 0.9689 0.1819 -2.3192
H 0.6830 -1.2590 -1.2992

### C=C(C)[C@H]1C=C(C(=O)O)C1, C8H10O2

Rotational constants (GHz): 3.340, 0.679, 0.615

20
C8H10O2
C 0.5700 -2.0479 -0.9766
C -0.2265 -1.0186 -1.2720
C -0.5910 -0.6576 -2.6810
C -0.8019 -0.1227 -0.2197
C -0.4290 -0.3563 1.2278
C 0.1461 0.8488 1.3636
C 0.7912 1.5455 2.4791
O 1.2571 2.6556 2.4130
O 0.8114 0.8055 3.6080
C -0.1024 1.2820 -0.0592
H 0.8268 -2.2897 0.0452
H 0.9885 -2.6697 -1.7558
H -0.1098 -1.3191 -3.3976
H -1.6712 -0.7170 -2.8250
H -0.2958 0.3694 -2.9049
H -1.8795 -0.0163 -0.3705
H -0.5822 -1.1846 1.9041
H 1.2537 1.3473 4.2731
H -0.7491 2.1483 -0.1849
H 0.7936 1.3970 -0.6669